# Computed vibrations (isolated molecules, harmonic)

## NC(=O)COC(F)(F)F, C3H4F3NO2

Harmonic vibrations (cm^-1): 18, 59, 124, 142, 257, 288, 372, 437, 491, 521, 546, 625, 639, 671, 691, 891, 918, 1037, 1098, 1109, 1206, 1269, 1276, 1311, 1393, 1429, 1500, 1623, 1783, 3086, 3147, 3612, 3753
Zero-point energy: 223 kJ/mol
Entropy at 298.15 K (vibrations below 60 cm^-1 counted as 60): 392.6 J/(mol K)
Rotational constants (GHz): 3.647, 0.855, 0.790

## NC(=O)CS, C2H5NOS

Harmonic vibrations (cm^-1): 56, 225, 254, 340, 420, 506, 548, 668, 764, 814, 880, 1016, 1100, 1218, 1275, 1381, 1448, 1612, 1767, 2705, 3082, 3151, 3595, 3737
Zero-point energy: 195 kJ/mol
Entropy at 298.15 K (vibrations below 60 cm^-1 counted as 60): 328.2 J/(mol K)
Rotational constants (GHz): 9.311, 2.381, 1.968

## NCC(=O)C(F)F, C3H5F2NO

Harmonic vibrations (cm^-1): 24, 70, 180, 186, 246, 302, 417, 573, 588, 684, 789, 909, 922, 1102, 1139, 1150, 1181, 1227, 1372, 1381, 1395, 1398, 1464, 1680, 1797, 3053, 3094, 3131, 3512, 3590
Zero-point energy: 231 kJ/mol
Entropy at 298.15 K (vibrations below 60 cm^-1 counted as 60): 364.5 J/(mol K)
Rotational constants (GHz): 4.340, 1.683, 1.578

## NCC(=O)C1CC1, C5H9NO

Harmonic vibrations (cm^-1): 56, 81, 172, 187, 267, 302, 380, 566, 657, 786, 829, 840, 863, 907, 942, 948, 1052, 1086, 1096, 1115, 1128, 1172, 1176, 1218, 1226, 1366, 1395, 1430, 1462, 1463, 1501, 1680, 1763, 3031, 3071, 3152, 3155, 3183, 3246, 3259, 3508, 3582
Zero-point energy: 361 kJ/mol
Entropy at 298.15 K (vibrations below 60 cm^-1 counted as 60): 363.2 J/(mol K)
Rotational constants (GHz): 7.026, 1.522, 1.407